**Computed conformers (isolated molecules, atoms numbered as in the SMILES, hydrogens last, machine-learned potential, ±0.4 kJ/mol)**

**CS(=O)(=O)/C=C\[C@@H](S)C=O**

conformer: shape, ΔE (kJ/mol)
1: C1-S2-C5-C6 106°; C5-C6-C7-S8 177°; C6-C7-S8-H17 67°; C6-C7-C9-O10 -19°, 0.0
2: C1-S2-C5-C6 -104°; C5-C6-C7-S8 -88°; C6-C7-S8-H17 68°; C6-C7-C9-O10 38°, 1.3
3: C1-S2-C5-C6 103°; C5-C6-C7-S8 94°; C6-C7-S8-H17 -83°; C6-C7-C9-O10 0°, 3.9
4: C1-S2-C5-C6 106°; C5-C6-C7-S8 170°; C6-C7-S8-H17 -161°; C6-C7-C9-O10 -2°, 7.4

18
CS(=O)(=O)/C=C\[C@@H](S)C=O conformer 1, 0.0 kJ/mol
C -1.128 1.916 -1.109
S -1.389 1.027 0.389
O -2.740 1.238 0.813
O -0.303 1.327 1.282
C -1.262 -0.654 -0.108
C -0.225 -1.454 0.147
C 1.048 -1.081 0.855
S 2.185 -2.484 1.075
C 1.856 0.001 0.165
O 1.723 0.304 -0.995
H -1.908 1.645 -1.816
H -1.207 2.969 -0.844
H -0.138 1.678 -1.487
H -2.142 -1.020 -0.620
H -0.299 -2.481 -0.189
H 0.844 -0.737 1.868
H 2.454 -2.647 -0.227
H 2.631 0.455 0.799

18
CS(=O)(=O)/C=C\[C@@H](S)C=O conformer 2, 1.3 kJ/mol
C 0.654 0.963 -2.102
S -0.094 -0.489 -1.446
O 0.892 -1.184 -0.657
O -0.756 -1.178 -2.512
C -1.352 0.107 -0.377
C -1.305 0.146 0.957
C -0.174 -0.205 1.881
S -0.158 -1.966 2.318
C 1.195 0.326 1.472
O 1.340 1.415 0.976
H 1.414 0.614 -2.798
H -0.106 1.534 -2.629
H 1.096 1.531 -1.288
H -2.257 0.369 -0.907
H -2.219 0.448 1.453
H -0.375 0.281 2.840
H 0.160 -2.391 1.088
H 2.045 -0.322 1.732

18
CS(=O)(=O)/C=C\[C@@H](S)C=O conformer 3, 3.9 kJ/mol
C 2.119 -1.217 -1.081
S 1.751 0.300 -0.257
O 2.755 1.253 -0.620
O 1.518 -0.003 1.129
C 0.251 0.829 -1.001
C -0.966 0.734 -0.460
C -1.347 0.117 0.843
S -1.412 1.368 2.178
C -2.716 -0.524 0.792
O -3.418 -0.534 -0.187
H 3.070 -1.554 -0.674
H 1.333 -1.938 -0.872
H 2.209 -1.027 -2.146
H 0.409 1.328 -1.947
H -1.792 1.162 -1.015
H -0.636 -0.636 1.178
H -0.092 1.332 2.400
H -3.036 -0.989 1.739

18
CS(=O)(=O)/C=C\[C@@H](S)C=O conformer 4, 7.4 kJ/mol
C 1.947 -0.748 -1.455
S 0.490 0.213 -1.692
O 0.211 0.274 -3.095
O 0.628 1.427 -0.936
C -0.763 -0.781 -0.959
C -1.351 -0.544 0.214
C -1.051 0.581 1.161
S -2.333 0.600 2.465
C 0.297 0.439 1.849
O 1.052 -0.485 1.694
H 2.754 -0.177 -1.909
H 2.106 -0.880 -0.388
H 1.825 -1.700 -1.965
H -1.051 -1.625 -1.571
H -2.111 -1.250 0.528
H -1.063 1.538 0.648
H -2.115 1.857 2.864
H 0.528 1.261 2.546

**C#CC/C=N/CNC(C)=O**

1: C2-C3-C4-N5 130°; C4-N5-C6-N7 -111°; N5-C6-N7-C8 78°; C6-N7-C8-C9 -174°, 0.0
2: C2-C3-C4-N5 -128°; C4-N5-C6-N7 -135°; N5-C6-N7-C8 177°; C6-N7-C8-C9 177°, 6.9
3: C2-C3-C4-N5 -130°; C4-N5-C6-N7 -136°; N5-C6-N7-C8 178°; C6-N7-C8-C9 177°, 6.9
4: C2-C3-C4-N5 129°; C4-N5-C6-N7 -135°; N5-C6-N7-C8 173°; C6-N7-C8-C9 176°, 7.3

**Nc1ccc(C(=C=O)CCF)cc1**

1: H14-N1-C2-C3 156°; C4-C5-C6-C7 -167°; C5-C6-C9-C10 71°; C6-C9-C10-F11 -175°, 0.0
2: H14-N1-C2-C3 155°; C4-C5-C6-C7 173°; C5-C6-C9-C10 -74°; C6-C9-C10-F11 174°, 0.2
3: H14-N1-C2-C3 27°; C4-C5-C6-C7 168°; C5-C6-C9-C10 -71°; C6-C9-C10-F11 -67°, 1.4
4: H14-N1-C2-C3 156°; C4-C5-C6-C7 -9°; C5-C6-C9-C10 -171°; C6-C9-C10-F11 -63°, 3.6
5: H14-N1-C2-C3 28°; C4-C5-C6-C7 -23°; C5-C6-C9-C10 97°; C6-C9-C10-F11 -65°, 5.8

**Fc1nnc(OC(F)(F)F)o1**

1: N4-C5-O6-C7 0°; C5-O6-C7-F8 180°, 0.0
2: N4-C5-O6-C7 180°; C5-O6-C7-F8 -180°, 9.0

11
Fc1nnc(OC(F)(F)F)o1 conformer 1, 0.0 kJ/mol
F -2.002 -2.239 1.978
C -1.508 -1.263 1.294
N -2.042 -0.139 1.021
N -1.063 0.537 0.250
C -0.085 -0.283 0.173
O 1.104 -0.185 -0.428
C 1.380 0.986 -1.106
F 2.589 0.835 -1.598
F 0.529 1.186 -2.090
F 1.363 2.026 -0.298
O -0.265 -1.462 0.805

11
Fc1nnc(OC(F)(F)F)o1 conformer 2, 9.0 kJ/mol
F 1.699 -2.673 0.054
C 1.385 -1.507 0.512
N 1.881 -0.884 1.504
N 1.166 0.337 1.552
C 0.340 0.272 0.579
O -0.537 1.230 0.259
C -1.373 1.053 -0.817
F -2.107 2.136 -0.894
F -2.158 0.001 -0.654
F -0.693 0.901 -1.940
O 0.396 -0.867 -0.152

**COCC[C@@H](CC(N)=O)NC(C)=O**

1: C1-O2-C3-C4 -180°; O2-C3-C4-C5 75°; C3-C4-C5-C6 178°; C4-C5-C6-C7 -99°; C5-C6-C7-N8 -80°; hydrogen bond N8-H···O13 2.08 Å; hydrogen bond N10-H···O2 2.07 Å, 0.0
2: C1-O2-C3-C4 77°; O2-C3-C4-C5 74°; C3-C4-C5-C6 -174°; C4-C5-C6-C7 77°; C5-C6-C7-N8 106°; hydrogen bond N8-H···O13 2.26 Å; hydrogen bond N10-H···O2 1.95 Å, 5.0
3: C1-O2-C3-C4 174°; O2-C3-C4-C5 -65°; C3-C4-C5-C6 170°; C4-C5-C6-C7 -177°; C5-C6-C7-N8 26°; hydrogen bond N8-H···O13 2.01 Å, 8.7
4: C1-O2-C3-C4 66°; O2-C3-C4-C5 47°; C3-C4-C5-C6 65°; C4-C5-C6-C7 176°; C5-C6-C7-N8 98°; hydrogen bond N10-H···O9 2.18 Å, 11.6
5: C1-O2-C3-C4 -180°; O2-C3-C4-C5 175°; C3-C4-C5-C6 63°; C4-C5-C6-C7 59°; C5-C6-C7-N8 -130°; hydrogen bond N10-H···O9 2.09 Å, 14.9

**NC(=O)C(=O)OC(F)(F)F**

1: H11-N1-C2-O3 0°; N1-C2-C4-O5 0°; C2-C4-O6-C7 180°; C4-O6-C7-F8 61°, 0.0
2: H11-N1-C2-O3 -5°; N1-C2-C4-O5 -21°; C2-C4-O6-C7 -34°; C4-O6-C7-F8 -146°, 21.7

12
NC(=O)C(=O)OC(F)(F)F conformer 1, 0.0 kJ/mol
N -1.754 1.431 1.011
C -1.359 0.191 0.666
O -1.975 -0.835 0.824
C 0.031 0.224 0.013
O 0.667 1.219 -0.166
O 0.417 -1.033 -0.324
C 1.645 -1.185 -0.927
F 2.627 -0.769 -0.147
F 1.795 -2.472 -1.153
F 1.706 -0.538 -2.077
H -2.647 1.552 1.448
H -1.154 2.216 0.834

12
NC(=O)C(=O)OC(F)(F)F conformer 2, 21.7 kJ/mol
N -1.965 0.094 -1.055
C -0.766 0.478 -0.581
O 0.021 1.218 -1.122
C -0.508 -0.117 0.813
O -1.395 -0.493 1.514
O 0.765 -0.099 1.312
C 1.893 -0.242 0.542
F 2.769 -0.896 1.285
F 1.656 -0.957 -0.550
F 2.420 0.914 0.209
H -2.292 0.502 -1.912
H -2.598 -0.402 -0.455